Calculated positions (Å), displacements from the relaxed shape (Å), forces (kJ/mol/Å, ±0.9) and work on the way back, half of force times distance (kJ/mol), distorted molecules. Atoms in the order of the SMILES, hydrogens last

**CC(=O)C[C@@H]1COC(=O)[C@@H]1C1CC1**

{"atoms": ["C", "C", "O", "C", "C", "C", "O", "C", "O", "C", "C", "C", "C", "H", "H", "H", "H", "H", "H", "H", "H", "H", "H", "H", "H", "H", "H"],
 "positions": [[-2.448, 2.116, 1.948], [-1.172, 2.034, 1.182], [-0.436, 2.976, 1.085], [-0.778, 0.7, 0.519], [0.438, 0.774, -0.358], [0.282, 1.602, -1.571], [-0.27, 0.696, -2.585], [0.029, -0.582, -2.233], [-0.291, -1.489, -2.881], [0.831, -0.616, -0.933], [0.602, -1.805, -0.109], [1.58, -2.204, 0.984], [1.532, -2.964, -0.329], [-2.421, 1.313, 2.689], [-3.278, 1.961, 1.34], [-2.53, 3.038, 2.471], [-1.684, 0.397, -0.102], [-0.731, -0.021, 1.313], [1.292, 1.191, 0.309], [1.241, 2.001, -1.931], [-0.389, 2.446, -1.463], [1.896, -0.557, -1.216], [-0.431, -2.097, 0.08], [2.443, -1.524, 1.107], [1.223, -2.651, 1.861], [2.291, -2.922, -1.015], [1.117, -4.006, -0.234]],
 "displacements": [[-0.028, 0.029, -0.02], [-0.034, -0.009, 0.003], [-0.03, -0.028, -0.003], [0.033, -0.025, 0.011], [-0.031, -0.001, -0.048], [-0.017, -0.01, 0.003], [-0.02, -0.018, -0.027], [-0.01, -0.013, -0.006], [0.021, 0.011, 0.008], [0.0, -0.034, -0.006], [0.004, 0.013, 0.002], [-0.005, -0.037, 0.014], [0.019, 0.027, -0.044], [0.012, 0.027, -0.019], [-0.013, 0.04, 0.04], [-0.009, -0.012, 0.012], [-0.018, -0.033, 0.008], [0.007, 0.011, 0.019], [0.019, 0.021, 0.002], [-0.015, 0.014, 0.01], [0.002, 0.004, 0.002], [0.01, -0.008, 0.005], [0.008, -0.041, -0.003], [0.007, -0.011, 0.011], [0.014, -0.052, -0.024], [-0.022, -0.029, -0.012], [0.036, -0.029, -0.015]],
 "forces": [[123.0, -86.2, 113.7], [35.1, -71.7, -60.6], [64.6, 101.8, -2.5], [-242.4, 60.3, -80.0], [230.5, -28.8, 262.7], [-12.1, 43.0, -132.0], [34.1, 53.7, 68.5], [108.0, 196.1, 144.1], [-104.3, -269.5, -188.3], [-0.2, 192.7, -34.6], [-20.9, -144.3, 49.6], [128.7, 146.8, -180.3], [-232.9, -195.0, 226.6], [-20.3, -4.9, 0.1], [-139.5, -29.9, -109.0], [3.9, 74.5, 19.5], [85.1, 16.9, 62.0], [31.6, -55.4, 30.4], [-123.6, -59.2, -112.2], [-18.8, -26.6, 1.3], [-17.5, -8.3, -2.3], [-26.7, -6.0, -0.4], [19.4, 22.2, -14.7], [-58.2, -45.5, 8.2], [-44.4, -55.4, 90.9], [169.0, 48.5, -137.3], [28.6, 129.9, -23.5]],
 "work": [[4.1], [0.4], [2.4], [5.2], [9.9], [0.3], [1.7], [2.2], [3.3], [3.2], [0.9], [4.3], [9.8], [0.2], [1.9], [0.3], [0.8], [-0.1], [1.9], [0.0], [0.0], [0.1], [0.4], [-0.1], [0.0], [1.7], [1.2]]}

Sum of the work: 56.1 kJ/mol. Energy above the relaxed shape: 56.6 kJ/mol

**C[S@@](=O)COCOCF**

{"atoms": ["C", "S", "O", "C", "O", "C", "O", "C", "F", "H", "H", "H", "H", "H", "H", "H", "H", "H"],
 "positions": [[0.418, 1.863, 1.818], [0.806, 1.871, 0.067], [1.857, 0.845, -0.134], [-0.777, 1.153, -0.479], [-1.049, -0.059, 0.168], [-1.21, -1.151, -0.708], [-0.066, -1.406, -1.47], [0.972, -1.976, -0.746], [0.679, -3.303, -0.492], [-0.409, 2.545, 2.01], [0.17, 0.846, 2.115], [1.313, 2.206, 2.329], [-0.671, 1.028, -1.557], [-1.548, 1.895, -0.256], [-2.001, -0.95, -1.429], [-1.466, -1.995, -0.071], [1.787, -1.935, -1.32], [1.124, -1.478, 0.207]],
 "displacements": [[0.0, 0.0, 0.0], [0.0, 0.0, 0.0], [0.0, 0.0, 0.0], [0.0, 0.0, 0.0], [0.0, 0.0, 0.0], [0.0, 0.0, 0.0], [0.0, 0.0, 0.0], [0.0, 0.0, 0.0], [0.0, 0.0, 0.0], [0.0, 0.0, 0.0], [0.0, 0.0, 0.0], [0.0, 0.0, 0.0], [0.0, 0.0, 0.0], [0.0, 0.0, 0.0], [0.0, 0.0, 0.0], [0.0, 0.0, 0.0], [-0.07, -0.003, 0.05], [0.0, 0.0, 0.0]],
 "forces": [[1.1, -3.0, 0.6], [-0.1, -1.2, -1.0], [0.7, 0.2, -0.3], [0.2, 1.2, 1.0], [-0.1, 0.8, -0.1], [3.9, 0.8, -3.9], [-8.9, 1.3, 4.6], [-287.7, -5.7, 205.7], [-3.1, -8.0, 2.8], [-1.1, 0.5, 0.0], [0.0, 1.8, -0.8], [-0.5, 0.4, 0.3], [-0.3, -0.1, 0.2], [0.0, 0.0, 0.0], [-0.8, -0.2, 0.3], [0.1, -1.0, 0.3], [302.1, 12.8, -213.3], [-5.6, -0.6, 3.8]],
 "work": [[0.0], [0.0], [0.0], [0.0], [0.0], [0.0], [0.0], [0.0], [0.0], [0.0], [0.0], [0.0], [0.0], [0.0], [0.0], [0.0], [15.9], [0.0]]}

Sum of the work: 15.9 kJ/mol. Energy above the relaxed shape: 14.7 kJ/mol

**CN(C)COC(=S)CN(C)C**

{"atoms": ["C", "N", "C", "C", "O", "C", "S", "C", "N", "C", "C", "H", "H", "H", "H", "H", "H", "H", "H", "H", "H", "H", "H", "H", "H", "H", "H"],
 "positions": [[-1.234, -2.523, 1.784], [-0.129, -1.628, 2.081], [-0.576, -0.373, 2.66], [0.78, -1.471, 1.019], [0.115, -0.813, -0.118], [0.834, -0.54, -1.197], [2.42, -0.887, -1.396], [-0.002, 0.209, -2.219], [-0.078, 1.644, -1.995], [-0.725, 2.013, -0.75], [1.193, 2.327, -2.155], [-0.848, -3.451, 1.369], [-1.946, -2.09, 1.071], [-1.765, -2.751, 2.707], [0.183, 0.175, 2.86], [-1.245, 0.185, 1.993], [-1.107, -0.579, 3.588], [1.141, -2.432, 0.66], [1.619, -0.842, 1.305], [-1.017, -0.193, -2.19], [0.429, 0.038, -3.202], [-0.923, 3.084, -0.764], [-1.672, 1.483, -0.659], [-0.119, 1.789, 0.139], [1.012, 3.402, -2.156], [1.641, 2.047, -3.106], [1.915, 2.099, -1.359]],
 "displacements": [[0.0, 0.0, 0.0], [0.0, 0.0, 0.0], [0.0, 0.0, 0.0], [0.0, 0.0, 0.0], [0.0, 0.0, 0.0], [0.0, 0.0, 0.0], [0.0, 0.0, 0.0], [0.0, 0.0, 0.0], [0.0, 0.0, 0.0], [0.0, 0.0, 0.0], [0.0, 0.0, 0.0], [0.0, 0.0, 0.0], [0.0, 0.0, 0.0], [0.0, 0.0, 0.0], [-0.104, -0.074, -0.028], [0.0, 0.0, 0.0], [0.0, 0.0, 0.0], [0.0, 0.0, 0.0], [0.0, 0.0, 0.0], [0.0, 0.0, 0.0], [0.0, 0.0, 0.0], [0.0, 0.0, 0.0], [0.0, 0.0, 0.0], [0.0, 0.0, 0.0], [0.0, 0.0, 0.0], [0.0, 0.0, 0.0], [0.0, 0.0, 0.0]],
 "forces": [[2.0, 2.2, 0.4], [-8.3, -10.9, -5.0], [-468.9, -330.5, -121.2], [-3.9, 0.6, 1.7], [0.7, -0.4, 1.2], [-0.6, 0.3, -0.2], [0.8, -0.4, -0.2], [0.0, 0.9, -1.7], [-1.4, -0.7, 2.5], [3.9, 2.5, -1.5], [1.2, 1.2, 1.6], [0.8, -2.9, -0.9], [0.2, 0.0, 0.1], [-0.1, -0.2, -0.3], [490.6, 351.4, 128.2], [-8.2, -6.9, -0.2], [-7.5, -4.1, -2.9], [1.0, -0.1, 0.6], [1.4, 1.2, -0.3], [0.0, -0.3, -0.2], [0.0, -0.5, 0.1], [-0.1, -1.0, 0.3], [-2.0, -0.9, 0.7], [-0.8, 0.1, -0.5], [-0.3, -0.2, 0.0], [0.9, -0.7, -1.1], [-1.3, 0.2, -1.0]],
 "work": [[0.0], [0.0], [0.0], [0.0], [0.0], [0.0], [0.0], [0.0], [0.0], [0.0], [0.0], [0.0], [0.0], [0.0], [40.3], [0.0], [0.0], [0.0], [0.0], [0.0], [0.0], [0.0], [0.0], [0.0], [0.0], [0.0], [0.0]]}

Sum of the work: 40.3 kJ/mol. Energy above the relaxed shape: 35.4 kJ/mol

**C[C@@H](C=O)CO**

{"atoms": ["C", "C", "C", "O", "C", "O", "H", "H", "H", "H", "H", "H", "H", "H"],
 "positions": [[1.262, -0.773, -0.33], [-0.042, 0.013, -0.547], [-1.22, -0.847, -0.338], [-2.077, -0.702, 0.487], [-0.087, 1.272, 0.349], [-0.081, 0.949, 1.715], [1.263, -1.665, -0.953], [2.134, -0.168, -0.678], [1.399, -0.993, 0.692], [-0.061, 0.369, -1.603], [-1.239, -1.737, -0.981], [0.729, 1.91, 0.145], [-1.011, 1.829, 0.129], [-0.913, 0.542, 1.928]],
 "displacements": [[0.006, -0.017, 0.015], [-0.01, -0.031, 0.003], [-0.005, 0.014, -0.003], [0.004, -0.028, -0.002], [0.022, -0.006, 0.011], [-0.014, -0.006, 0.001], [0.007, 0.002, -0.009], [0.016, -0.009, -0.041], [0.033, 0.032, -0.012], [0.02, 0.008, -0.004], [0.015, 0.019, 0.002], [-0.021, -0.008, 0.0], [0.003, -0.015, 0.03], [-0.02, 0.041, 0.023]],
 "forces": [[28.6, 82.2, -168.5], [100.9, 163.4, -11.5], [28.1, -93.2, -45.4], [-65.7, 40.1, 66.4], [-179.6, -90.3, -19.6], [88.7, 20.0, 34.0], [1.5, -23.1, 20.3], [-69.5, -32.4, 31.8], [10.4, -40.6, 105.3], [-7.7, -32.6, 44.9], [-9.2, -19.8, -23.9], [98.7, 54.7, -11.4], [21.1, -6.1, -16.0], [-46.2, -22.2, -6.2]],
 "work": [[1.9], [3.1], [0.7], [0.8], [1.8], [0.7], [0.1], [1.1], [1.1], [0.3], [0.3], [1.3], [0.2], [0.1]]}

Sum of the work: 13.2 kJ/mol. Energy above the relaxed shape: 13.1 kJ/mol